**Bond dissociation enthalpy by substituent (calculated, isolated molecules, 298.15 K, ±0.5 kcal/mol)**

| substituent | molecule | product | bond dissociation enthalpy (kcal/mol) |
| --- | --- | --- | --- |
| phenyl | ClN1CCOC(c2ccccc2)C1 | ClN1CCO[C](c2ccccc2)C1 + [H] | 85.2 |
| cyano | N#CC1CN(Cl)CCO1 | N#C[C]1CN(Cl)CCO1 + [H] | 87.7 |
| methylthio | CSC1CN(Cl)CCO1 | CS[C]1CN(Cl)CCO1 + [H] | 92.6 |
| dimethylamino | CN(C)C1CN(Cl)CCO1 | CN(C)[C]1CN(Cl)CCO1 + [H] | 94.1 |
| acetamido | CC(=O)NC1CN(Cl)CCO1 | CC(=O)N[C]1CN(Cl)CCO1 + [H] | 95.3 |
| hydroxy | OC1CN(Cl)CCO1 | O[C]1CN(Cl)CCO1 + [H] | 95.4 |
| methoxy | COC1CN(Cl)CCO1 | CO[C]1CN(Cl)CCO1 + [H] | 95.5 |
| benzyl | ClN1CCOC(Cc2ccccc2)C1 | ClN1CCO[C](Cc2ccccc2)C1 + [H] | 96.3 |
| trifluoromethyl | FC(F)(F)C1CN(Cl)CCO1 | FC(F)(F)[C]1CN(Cl)CCO1 + [H] | 96.4 |
| ethyl | CCC1CN(Cl)CCO1 | CC[C]1CN(Cl)CCO1 + [H] | 96.4 |
| chloro | ClC1CN(Cl)CCO1 | Cl[C]1CN(Cl)CCO1 + [H] | 96.7 |
| fluoro | FC1CN(Cl)CCO1 | F[C]1CN(Cl)CCO1 + [H] | 100.1 |